Calculated proton affinities (isolated molecules, 298.15 K, from a machine-learned potential, ±0.018 eV)

CC(C)CC(C)N:

ion formed	atom	proton affinity (eV)
CC(C)CC(C)[NH3+]	N	9.683

CC(C)CCN:

ion formed	atom	proton affinity (eV)
CC(C)CC[NH3+]	N	9.586

CC(C)N:

ion formed	atom	proton affinity (eV)
CC(C)[NH3+]	N	9.556

CC(N)B(O)O:

ion formed	atom	proton affinity (eV)
CC([NH3+])B(O)O	N	9.662
CC(N)B(O)[OH2+]	O	7.854

CC(N)Br:

ion formed	atom	proton affinity (eV)
CC([NH3+])Br	N	8.878

CC(N)C#N:

ion formed	atom	proton affinity (eV)
CC([NH3+])C#N	N	8.714
CC(N)C#[NH+]	N	8.228

CC(N)C(C)(C)C:

ion formed	atom	proton affinity (eV)
CC([NH3+])C(C)(C)C	N	9.708

CC(N)C(N)=O:

ion formed	atom	proton affinity (eV)
CC([NH3+])C(N)=O	N	9.556
CC(N)C(N)=[OH+]	O	9.426

CC(N)C1CC1:

ion formed	atom	proton affinity (eV)
CC([NH3+])C1CC1	N	9.667

CC(N)C1CO1:

ion formed	atom	proton affinity (eV)
CC([NH3+])C1CO1	N	9.527

CC(N)CC#N:

ion formed	atom	proton affinity (eV)
CC([NH3+])CC#N	N	9.162
CC(N)CC#[NH+]	N	8.444

CC(N)CC(=O)O:

ion formed	atom	proton affinity (eV)
CC([NH3+])CC(=O)O	N	9.733